A relaxed molecule: calculated positions (nm); atoms in the order of the SMILES, hydrogens last

atom x y z
C1 -0.4465 0.2207 0.0328
O2 -0.3342 0.1371 0.0016
C3 -0.2165 0.1926 0.0261
O4 -0.1995 0.3032 0.0708
C5 -0.1009 0.0971 -0.0088
O6 -0.1269 -0.0183 -0.0374
C7 0.0317 0.1578 0.0019
C8 0.1506 0.1041 -0.0324
C9 0.1881 -0.0268 -0.0925
O10 0.0929 -0.0913 -0.1723
P11 0.2623 -0.1306 0.0473
C12 0.3018 -0.2791 -0.0526
C13 0.1071 -0.1876 0.1265
H14 -0.4461 0.2456 0.1386
H15 -0.5340 0.1622 0.0072
H16 -0.4424 0.3122 -0.0257
H17 0.0314 0.2573 0.0441
H18 0.2373 0.1652 -0.0094
H19 0.2742 -0.0080 -0.1573
H20 0.0076 -0.0880 -0.1261
H21 0.3892 -0.2595 -0.1147
H22 0.3261 -0.3612 0.0148
H23 0.2179 -0.3071 -0.1160
H24 0.0381 -0.2317 0.0548
H25 0.1324 -0.2620 0.2020
H26 0.0583 -0.1042 0.1769

SMILES: COC(=O)C(=O)/C=C\[C@H](O)P(C)C